Distorted molecules, calculated positions (Å), displacements from the relaxed shape (Å), forces (eV/Å, ±0.009) and work on the way back, half of force times distance (eV). Atoms in the order of the SMILES, hydrogens last

COC(=O)[C@@H](c1ccccc1)C(C)C

{"atoms": ["C", "O", "C", "O", "C", "C", "C", "C", "C", "C", "C", "C", "C", "C", "H", "H", "H", "H", "H", "H", "H", "H", "H", "H", "H", "H", "H", "H", "H", "H"],
 "positions": [[-3.672, -1.327, 0.296], [-2.422, -1.129, -0.22], [-1.347, -0.857, 0.456], [-1.391, -0.957, 1.754], [-0.074, -0.607, -0.312], [0.111, 0.82, -0.225], [0.284, 1.646, 0.914], [0.531, 2.895, 0.938], [0.65, 3.759, -0.101], [0.404, 2.912, -1.46], [0.323, 1.646, -1.396], [1.124, -1.291, 0.295], [0.873, -2.864, 0.268], [2.337, -0.895, -0.446], [-3.587, -2.072, 0.807], [-3.939, -0.349, 1.008], [-4.442, -1.341, -0.52], [-0.138, -0.99, -1.334], [0.181, 1.051, 1.855], [0.482, 3.524, 1.876], [0.674, 4.729, -0.365], [0.684, 3.535, -2.453], [0.23, 1.102, -2.52], [1.297, -1.015, 1.431], [0.047, -3.154, 0.781], [0.681, -3.007, -0.846], [1.778, -3.425, 0.749], [3.326, -1.533, 0.005], [2.402, -1.186, -1.476], [2.647, 0.164, -0.337]],
 "displacements": [[-0.051, -0.063, -0.011], [-0.052, -0.112, 0.126], [-0.021, 0.032, -0.031], [0.024, 0.042, 0.07], [-0.02, -0.047, -0.048], [-0.034, -0.122, 0.006], [0.032, 0.026, -0.07], [0.063, -0.098, -0.067], [0.072, 0.054, 0.085], [-0.063, -0.124, -0.061], [0.074, -0.016, 0.023], [-0.014, 0.045, -0.024], [-0.021, -0.027, 0.046], [-0.088, 0.065, -0.042], [-0.017, 0.111, -0.078], [-0.071, 0.09, 0.038], [-0.09, 0.009, -0.031], [0.058, -0.129, -0.03], [0.027, -0.021, -0.056], [-0.066, 0.017, -0.076], [-0.072, -0.043, -0.199], [0.137, -0.046, -0.124], [0.067, -0.041, -0.156], [0.074, 0.045, 0.059], [0.052, -0.018, 0.019], [-0.103, 0.13, -0.023], [0.045, -0.035, 0.108], [0.062, -0.007, 0.007], [0.057, 0.006, -0.008], [-0.003, 0.063, -0.031]],
 "forces": [[-2.79, 10.876, -2.844], [1.706, 1.026, -3.999], [-0.605, -2.115, 6.539], [0.545, 0.903, -4.787], [-0.801, -0.808, 0.921], [1.491, 5.707, -1.426], [-1.858, -10.079, 0.972], [0.852, 9.819, 2.75], [-1.692, -6.892, -5.937], [3.325, 9.728, 1.161], [-1.94, -8.17, -3.682], [-0.066, -1.938, 3.46], [3.812, 1.633, -2.12], [4.703, -1.24, 1.34], [-0.204, -8.598, 6.048], [0.499, -2.637, -1.621], [1.09, -0.242, 0.703], [-0.371, 0.456, -0.067], [0.03, 0.96, -0.535], [0.386, -1.535, -0.277], [0.385, 3.401, 0.61], [-1.117, -1.76, 2.249], [0.317, 1.055, 3.094], [-0.723, -0.196, -2.231], [-2.531, -0.541, 1.56], [0.648, -0.806, 1.315], [-1.494, 0.92, -1.463], [-2.606, 1.66, -0.921], [-0.521, 0.004, -0.714], [-0.47, -0.589, -0.103]],
 "work": [[0.256], [0.354], [0.129], [0.142], [-0.005], [0.378], [0.195], [0.546], [0.499], [0.743], [0.049], [0.085], [0.111], [0.275], [0.711], [0.167], [0.061], [0.039], [-0.005], [0.015], [0.148], [0.175], [0.252], [0.097], [0.046], [0.101], [0.129], [0.09], [0.012], [0.016]]}

Sum of the work: 5.812 eV. Energy above the relaxed shape: 6.013 eV

C[C@@H](O)/C=C/C(=O)c1ccco1

{"atoms": ["C", "C", "O", "C", "C", "C", "O", "C", "C", "C", "C", "O", "H", "H", "H", "H", "H", "H", "H", "H", "H", "H"],
 "positions": [[0.591, -0.599, -3.63], [1.425, -0.746, -2.403], [2.137, 0.446, -2.185], [0.563, -1.042, -1.234], [0.259, -0.293, -0.198], [-0.594, -0.734, 0.879], [-1.16, -1.87, 0.932], [-0.901, 0.201, 2.01], [-1.689, 0.127, 3.051], [-1.626, 1.331, 3.744], [-0.741, 2.113, 3.002], [-0.335, 1.425, 1.966], [-0.085, 0.207, -3.51], [0.035, -1.49, -3.821], [1.257, -0.416, -4.486], [2.146, -1.555, -2.547], [2.695, 0.384, -1.425], [0.061, -2.042, -1.276], [0.731, 0.686, -0.121], [-2.283, -0.777, 3.337], [-2.073, 1.638, 4.717], [-0.396, 3.15, 3.118]],
 "displacements": [[-0.013, -0.006, 0.016], [0.002, 0.008, -0.025], [0.002, -0.01, 0.009], [0.022, 0.058, -0.014], [-0.029, 0.004, -0.015], [0.03, 0.011, -0.016], [-0.02, -0.02, 0.014], [0.008, -0.006, 0.034], [0.013, 0.032, -0.027], [-0.024, -0.004, -0.026], [0.017, 0.006, -0.033], [-0.012, -0.016, 0.025], [-0.005, -0.039, 0.022], [0.011, 0.003, 0.025], [-0.005, -0.016, 0.003], [0.018, 0.027, -0.025], [-0.005, 0.026, 0.001], [-0.003, 0.033, -0.035], [0.013, -0.006, -0.001], [-0.007, -0.002, -0.006], [0.016, 0.018, 0.033], [-0.012, 0.044, -0.038]],
 "forces": [[1.09, 0.012, -0.938], [0.58, 0.179, 1.156], [-0.172, 0.942, -1.139], [-1.056, -2.869, -0.763], [1.086, 1.639, 0.317], [-2.624, -2.512, 1.755], [1.543, 2.568, -0.396], [1.917, -0.517, -3.466], [-2.949, -2.863, 2.714], [0.628, 2.315, 1.152], [-1.347, 0.673, 2.038], [1.406, 0.303, -1.699], [-0.628, 0.859, 0.028], [-0.371, -0.652, -0.097], [-0.349, 0.042, 0.229], [-0.135, -0.255, 0.055], [0.351, -0.306, 0.599], [0.437, 0.783, 0.066], [-0.275, -0.09, 0.136], [0.712, 1.072, -0.408], [0.304, -0.475, -1.188], [-0.147, -0.847, -0.152]],
 "work": [[0.015], [0.013], [0.01], [0.089], [0.015], [0.067], [0.044], [0.05], [0.102], [0.027], [0.043], [0.032], [0.015], [0.004], [-0.001], [0.005], [0.005], [-0.011], [0.002], [0.002], [0.021], [0.015]]}

Sum of the work: 0.564 eV. Energy above the relaxed shape: 0.565 eV

O=C(/C=C(/O)OC(F)(F)F)Cc1cccs1

{"atoms": ["O", "C", "C", "C", "O", "O", "C", "F", "F", "F", "C", "C", "C", "C", "C", "S", "H", "H", "H", "H", "H", "H", "H"],
 "positions": [[2.884, 1.047, 1.377], [1.716, 0.809, 1.156], [1.071, -0.251, 1.951], [-0.221, -0.532, 2.013], [-0.746, -1.531, 2.734], [-1.206, 0.235, 1.463], [-2.349, -0.372, 0.996], [-2.957, 0.475, 0.219], [-3.171, -0.668, 1.947], [-2.109, -1.446, 0.271], [1.007, 1.609, 0.103], [0.8, 0.736, -1.098], [-0.353, 0.602, -1.842], [-0.19, -0.272, -2.948], [1.063, -0.806, -3.058], [2.076, -0.171, -1.818], [1.711, -0.817, 2.535], [-0.028, -2.102, 3.038], [0.047, 1.97, 0.39], [1.658, 2.435, -0.128], [-1.236, 1.099, -1.624], [-1.007, -0.571, -3.625], [1.431, -1.462, -3.835]],
 "displacements": [[-0.04, 0.016, 0.008], [-0.026, -0.019, -0.002], [0.005, -0.026, 0.02], [0.016, -0.004, 0.005], [0.012, 0.003, 0.01], [-0.006, 0.006, 0.043], [0.0, -0.002, 0.019], [0.0, -0.041, 0.009], [-0.005, 0.021, -0.019], [-0.011, 0.012, 0.003], [-0.023, 0.007, 0.039], [-0.003, -0.008, 0.047], [0.0, 0.021, 0.017], [0.015, 0.03, 0.016], [0.001, -0.011, 0.008], [-0.004, 0.017, 0.012], [-0.026, -0.009, -0.013], [0.016, -0.002, 0.008], [-0.02, -0.005, -0.018], [-0.017, -0.013, 0.044], [0.037, 0.017, -0.023], [-0.006, -0.013, 0.02], [-0.023, 0.017, -0.035]],
 "forces": [[0.666, -0.041, 0.006], [-0.173, 0.133, 0.899], [-0.548, 1.459, -1.65], [-1.096, -0.273, 0.321], [0.134, -0.365, 0.194], [0.229, -0.054, -0.283], [0.582, -0.061, -0.457], [-0.251, 1.241, -0.689], [-0.687, -0.552, 1.29], [0.474, -0.556, 0.058], [0.318, -0.745, -0.659], [-0.478, 0.068, -0.924], [1.839, -0.867, -0.163], [-0.786, -0.589, -0.579], [-0.012, 0.53, 0.16], [0.192, -0.286, 0.049], [1.191, -0.973, 1.006], [-0.251, 0.137, -0.088], [-0.656, 0.259, 0.441], [0.214, 0.33, -0.075], [-1.456, 0.78, 0.439], [0.512, 0.347, 0.407], [0.046, 0.079, 0.295]],
 "work": [[0.014], [0.0], [0.037], [0.007], [-0.001], [0.007], [0.004], [0.029], [0.016], [0.006], [0.019], [0.021], [0.01], [0.019], [0.002], [0.003], [0.018], [0.002], [-0.002], [0.006], [0.025], [0.0], [0.005]]}

Sum of the work: 0.247 eV. Energy above the relaxed shape: 0.243 eV

C=C/C=C(/F)C(=O)P(C)C

{"atoms": ["C", "C", "C", "C", "F", "C", "O", "P", "C", "C", "H", "H", "H", "H", "H", "H", "H", "H", "H", "H"],
 "positions": [[-2.473, 3.202, -0.698], [-1.834, 2.172, -0.237], [-1.622, 0.945, -1.092], [-0.984, -0.126, -0.708], [-0.906, -1.154, -1.676], [-0.237, -0.487, 0.538], [-0.295, 0.223, 1.485], [0.803, -2.029, 0.507], [1.806, -1.691, 1.988], [1.999, -1.673, -0.843], [-2.953, 3.22, -1.693], [-2.63, 4.059, -0.049], [-1.384, 2.133, 0.786], [-2.072, 0.996, -2.073], [2.581, -2.443, 2.075], [1.115, -1.713, 2.854], [2.245, -0.718, 1.967], [1.514, -1.692, -1.807], [2.428, -0.69, -0.647], [2.805, -2.396, -0.793]],
 "displacements": [[0.025, 0.015, -0.04], [-0.028, 0.047, -0.014], [0.004, -0.011, -0.033], [-0.034, 0.03, 0.031], [-0.021, -0.01, -0.014], [-0.034, -0.007, 0.035], [-0.009, -0.004, -0.006], [0.016, 0.026, -0.001], [0.021, -0.009, -0.006], [0.0, -0.014, -0.022], [-0.009, 0.02, -0.048], [0.001, -0.001, -0.01], [-0.015, 0.02, 0.024], [0.001, 0.021, -0.026], [0.026, 0.004, -0.015], [-0.032, 0.008, -0.019], [-0.001, -0.02, 0.028], [-0.002, 0.011, -0.014], [-0.028, -0.01, 0.034], [0.025, 0.022, 0.001]],
 "forces": [[-1.702, 2.04, -0.857], [2.054, -3.266, 0.842], [-1.132, 2.919, 0.968], [0.838, -2.92, -1.124], [0.019, 0.911, 1.12], [0.468, -0.829, -2.377], [-0.226, 1.379, 2.308], [-0.367, -0.729, -0.122], [-0.933, -0.093, 0.417], [-0.024, 0.61, 0.533], [0.446, -0.013, 0.625], [0.009, -0.015, -0.293], [-0.554, 0.159, -1.1], [0.12, -0.232, -0.127], [0.014, -0.204, 0.137], [0.543, -0.187, -0.367], [0.373, 0.686, -0.073], [-0.027, -0.069, -0.174], [0.107, 0.072, -0.273], [-0.025, -0.222, -0.063]],
 "work": [[-0.011], [0.111], [0.034], [0.075], [0.013], [0.047], [0.009], [0.012], [0.011], [0.01], [0.017], [-0.001], [0.007], [0.001], [0.001], [0.006], [0.008], [-0.001], [0.006], [0.003]]}

Sum of the work: 0.359 eV. Energy above the relaxed shape: 0.364 eV